# Length of the C=O bond by substituent (computed, isolated molecules)

| substituent | molecule | length of the C=O bond (Å) |
| --- | --- | --- |
| acetoxy | CCCN(C)C(=O)COC(C)=O | 1.217 |
| ethynyl | C#CCC(=O)N(C)CCC | 1.220 |
| methyl | CCCN(C)C(=O)CC | 1.222 |
| mercapto | CCCN(C)C(=O)CS | 1.224 |
| fluoro | CCCN(C)C(=O)CF | 1.224 |
| phenyl | CCCN(C)C(=O)Cc1ccccc1 | 1.224 |
| hydroxy | CCCN(C)C(=O)CO | 1.227 |
| carbamoyl | CCCN(C)C(=O)CC(N)=O | 1.228 |